## Electron affinities of radicals, computed (isolated molecules, 298.15 K, ±0.6 kcal/mol)

radical	anion	electron affinity (kcal/mol)
[NH]Cc1cccc(S(=O)(=O)NCBr)c1	[NH-]Cc1cccc(S(=O)(=O)NCBr)c1	35.1
[NH]Cc1cccc(S(=O)(=O)NCCl)c1	[NH-]Cc1cccc(S(=O)(=O)NCCl)c1	36.0
[NH]Cc1cccc(S(=O)(=O)NCCO)c1	[NH-]Cc1cccc(S(=O)(=O)NCCO)c1	36.0
NCc1cccc(S(=O)(=O)N[CH]C(N)=O)c1	NCc1cccc(S(=O)(=O)N[CH-]C(N)=O)c1	52.3
NCc1cccc(S(=O)(=O)N[CH]C(=O)O)c1	NCc1cccc(S(=O)(=O)N[CH-]C(=O)O)c1	57.1
NCNS(=O)(=O)c1cccc([S])c1	NCNS(=O)(=O)c1cccc([S-])c1	67.9
NCc1cccc(S(=O)(=O)NCC[O])c1	NCc1cccc(S(=O)(=O)NCC[O-])c1	75.0
NC[N]S(=O)(=O)c1cccc(Cl)c1	NC[N-]S(=O)(=O)c1cccc(Cl)c1	77.9
NCc1cccc(S(=O)(=O)[N]CCO)c1	NCc1cccc(S(=O)(=O)[N-]CCO)c1	78.1
NC[N]S(=O)(=O)c1cccc(S)c1	NC[N-]S(=O)(=O)c1cccc(S)c1	78.3
NCc1cccc(S(=O)(=O)[N]CC(=O)O)c1	NCc1cccc(S(=O)(=O)[N-]CC(=O)O)c1	79.3
NCc1cccc(S(=O)(=O)[N]CC(N)=O)c1	NCc1cccc(S(=O)(=O)[N-]CC(N)=O)c1	83.5
NC[N]S(=O)(=O)c1cccc([N+](=O)[O-])c1	NC[N-]S(=O)(=O)c1cccc([N+](=O)[O-])c1	85.4
[NH]C(=O)CNS(=O)(=O)c1cccc(CN)c1	[NH-]C(=O)CNS(=O)(=O)c1cccc(CN)c1	86.8
NCc1cccc(S(=O)(=O)[N]CCl)c1	NCc1cccc(S(=O)(=O)[N-]CCl)c1	88.3